Bonds broken and formed (calculated, isolated molecules, 298.15 K, bond dissociation enthalpies in kJ/mol, ±1.9 kJ/mol)

CC(O)CBr + BrBr (bromine) -> CC(O)Br + BrCBr: ΔH -5.1 kJ/mol
  broken: C-C in CC(O)CBr 368.3, Br-Br in BrBr (bromine) 192.5
  formed: C-Br in CC(O)Br 291.9, C-Br in BrCBr 274.0

CC(O)CC(F)(F)F + Cl (hydrogen chloride) -> CC(Cl)CC(F)(F)F + O (water): ΔH -13.1 kJ/mol
  broken: C-O in CC(O)CC(F)(F)F 399.3, Cl-H in Cl (hydrogen chloride) 431.1
  formed: C-Cl in CC(Cl)CC(F)(F)F 347.1, O-H in O (water) 496.4

CC(S)CBr + [H][H] (hydrogen) -> Br (hydrogen bromide) + CC(C)S: ΔH -55.1 kJ/mol
  broken: Br-C in CC(S)CBr 295.1, H-H in [H][H] (hydrogen) 435.4
  formed: Br-H in Br (hydrogen bromide) 364.7, C-H in CC(C)S 420.9

CC(S)CC(=O)O + C (methane) -> CC(C)CC(=O)O + S (hydrogen sulfide): ΔH -2.3 kJ/mol
  broken: C-S in CC(S)CC(=O)O 311.5, C-H in C (methane) 438.0
  formed: C-C in CC(C)CC(=O)O 371.3, S-H in S (hydrogen sulfide) 380.5